Bonds broken and formed, computed (isolated molecules, 298.15 K, bond dissociation enthalpies in kcal/mol, from a machine-learned potential, ±0.5 kcal/mol)

CCC1CN(F)CCO1 + OO (hydrogen peroxide) → OCCC1CN(F)CCO1 + O (water); broken C-H in CCC1CN(F)CCO1 101.7, O-O in OO (hydrogen peroxide) 50.1; formed C-O in OCCC1CN(F)CCO1 94.8, H-O in O (water) 118.6; ΔH 151.8 - 213.4 = -61.6 kcal/mol

NC(=O)n1cccn1 + Cl (hydrogen chloride) → NCl + O=Cn1cccn1; broken N-C in NC(=O)n1cccn1 107.3, Cl-H in Cl (hydrogen chloride) 103.0; formed N-Cl in NCl 61.3, C-H in O=Cn1cccn1 98.9; ΔH 210.3 - 160.2 = 50.1 kcal/mol